Geometry, calculated (isolated molecules, Å, at the energy minimum)

41
C13H23N3OS
C -1.3380 -1.6539 3.4098
H -1.6739 2.5635 -1.4961
H -3.2378 0.7331 0.7189
H 2.4380 -0.0021 -2.3693
C -1.2495 0.4589 3.0866
C -0.6571 2.6007 -1.8833
H 1.8749 -0.7133 -3.8683
H -0.3216 3.6365 -1.8533
S -1.7357 -0.1930 -0.8045
H 1.3783 -2.8386 -2.6804
N -1.7518 -0.0900 1.9417
C 1.7480 -0.7397 -2.7846
H 0.2919 2.0758 -0.0294
N -0.9827 -0.4610 3.9911
H 2.6481 -3.1589 -0.6511
C 0.2917 -0.3823 -2.4754
H 1.3109 1.8694 -1.4280
H -1.2274 -2.5886 3.9300
C -1.0062 1.9158 3.2754
H -2.1588 -2.1148 1.3774
C 1.1436 -1.9199 -0.0854
C 0.0359 0.2154 -1.0787
N 2.3336 -2.2254 -0.8770
H 1.3158 -2.3095 0.9171
C 0.2872 1.7311 -1.0660
C 0.9184 -0.4144 0.0084
C -2.1530 0.6281 0.7411
C -1.8156 -1.4465 2.1455
O 0.0393 2.4139 2.4427
H 0.4950 -0.1631 0.9801
C 2.1450 -2.1352 -2.3169
H -1.8851 2.5042 3.0168
H -0.7870 2.0705 4.3310
H -0.6975 2.2966 -2.9283
H 0.2379 -2.4129 -0.4690
H 3.0898 -2.4145 -2.7847
H -1.7034 1.6176 0.7762
H 1.9025 0.0601 -0.0336
H 0.8466 1.9562 2.6904
H -0.3061 -1.2910 -2.5986
H -0.0839 0.3211 -3.2182
SMILES: CC[C@@]1(SCn2ccnc2CO)CCCNCC1

26
C12H10ClNO2
C 2.3216 -2.0463 -0.4468
H -1.8978 -2.0114 -0.5447
C -1.5289 -0.0289 1.1539
O 0.2684 -2.7556 0.5723
H -1.9855 -1.0097 -2.0205
H 3.8710 -0.5489 -0.5323
O 0.4800 -1.3368 -2.5248
C -1.2092 2.3490 1.3350
C 2.7879 -0.6049 -0.5540
C -1.4294 1.1108 1.9389
C -0.0219 -1.5343 -1.4414
H -1.6769 -0.9930 1.6201
H -1.0966 1.3664 -1.9023
H 2.7601 -2.5358 0.4196
H 2.4170 -0.1303 -1.4561
H -1.5147 1.0468 3.0137
C 0.8240 -2.1628 -0.3226
N -1.0141 4.4837 2.7935
C -1.1966 1.2987 -0.8269
H -0.9206 3.4060 -0.5120
H 2.6343 -2.5667 -1.3550
C -1.4179 0.0560 -0.2321
C -1.0935 2.4436 -0.0531
Cl 2.1874 0.3602 0.8264
C -1.4478 -1.1856 -1.0917
C -1.1004 3.5297 2.1426
SMILES: N#Cc1ccc(CC(=O)C(=O)CCCl)cc1

22
C7H11NO3
C 1.1581 -0.9160 3.9899
O 0.9558 -0.4314 1.3147
H 1.6518 -1.7491 3.4914
H -1.5107 0.6091 -4.9858
H 0.9591 0.3685 -2.5821
H -0.7235 2.1078 -4.5047
H -0.9950 -1.1151 1.4632
N 0.0527 0.4049 -2.1530
C -1.0308 0.7242 -2.9245
H 1.0613 -1.1092 5.0530
C 0.9782 -0.1578 -0.0181
H 0.2412 0.6345 -4.6876
H 1.9851 -0.2089 -0.4081
C -0.2062 -0.7083 3.4016
O -1.2252 -0.7750 4.0497
H -1.0921 0.1991 -0.4338
C -0.7220 1.0276 -4.3682
H 1.7765 -0.0370 3.8126
C -0.3176 -0.3898 1.9223
O -2.1564 0.7796 -2.4680
C -0.0750 0.1387 -0.7838
H -0.7652 0.6036 1.8193
SMILES: CC(=O)CO/C=C/NC(C)=O

19
C9H5N3O2
N -1.7350 2.0311 -4.0042
H 0.9025 -2.0523 2.4348
H 1.3210 2.1744 1.7613
C -0.1441 -0.2167 -0.1952
H 1.6974 0.1814 3.1723
H -1.1636 -0.8486 -1.9098
C 1.1842 0.0856 2.2275
C 0.3069 1.0610 0.2164
O -0.9623 -2.7174 -0.8757
N -0.7543 -0.0838 -1.4018
C 0.0810 -1.3326 0.6179
O -0.1488 -3.5995 0.9289
C 0.7408 -1.1796 1.8215
H 0.1139 3.0387 -0.8468
C -0.0645 1.9788 -0.8119
C -1.2723 1.6794 -3.0020
N -0.3720 -2.6470 0.2032
C 0.9747 1.2029 1.4384
C -0.7057 1.2440 -1.7744
SMILES: N#Cc1cc2cccc([N+](=O)[O-])c2[nH]1

21
C8H9NOS2
S 3.2461 2.8212 -0.3052
H 1.1062 -0.7154 1.4931
O -1.0662 1.7499 -0.7022
C -1.8973 -0.8752 -0.0853
H -3.2857 -2.4972 0.0863
C -1.5103 -2.8462 1.2427
S 1.4693 2.5318 -2.6329
H 0.9373 3.2812 -0.4237
H -1.8426 -3.8063 1.6111
C -2.3224 -2.1098 0.3853
C 0.1567 -1.1102 1.1569
C -0.2741 -2.3432 1.6326
H 3.8206 2.0143 -1.2077
N 1.0808 1.2405 -0.2423
C -0.2524 0.9532 -0.2606
H 0.1489 2.2991 -2.6753
C -0.6514 -0.3750 0.2896
H 1.7484 0.4996 -0.1176
H -2.5145 -0.2807 -0.7430
C 1.5519 2.4739 -0.8133
H 0.3507 -2.9053 2.3119
SMILES: O=C(NC(S)S)c1ccccc1